Conformers (calculated, isolated molecules, atoms numbered as in the SMILES, hydrogens last, ±0.1 kcal/mol):

CC(=O)C/C=N\OC(=O)Cc1cccs1

conformer,shape,energy above the lowest (kcal/mol)
1,C1-C2-C4-C5 65°; C2-C4-C5-N6 -95°; C5-N6-O7-C8 161°; N6-O7-C8-O9 -7°; O7-C8-C10-C11 56°,0.00
2,C1-C2-C4-C5 36°; C2-C4-C5-N6 57°; C5-N6-O7-C8 -175°; N6-O7-C8-O9 -5°; O7-C8-C10-C11 -75°,0.03
3,C1-C2-C4-C5 -173°; C2-C4-C5-N6 172°; C5-N6-O7-C8 -164°; N6-O7-C8-O9 1°; O7-C8-C10-C11 -42°,0.75

COCC(F)(F)F

conformer,shape,energy above the lowest (kcal/mol)
1,C1-O2-C3-C4 179°; O2-C3-C4-F5 -179°,0.00
2,C1-O2-C3-C4 -85°; O2-C3-C4-F5 -177°,0.05

C#CC[C@@H](CC=O)CCCl

conformer,shape,energy above the lowest (kcal/mol)
1,C2-C3-C4-C5 -61°; C3-C4-C5-C6 -69°; C4-C5-C6-O7 -5°; C3-C4-C8-C9 165°; C4-C8-C9-Cl10 -178°,0.00
2,C2-C3-C4-C5 57°; C3-C4-C5-C6 -167°; C4-C5-C6-O7 5°; C3-C4-C8-C9 55°; C4-C8-C9-Cl10 57°,0.32
3,C2-C3-C4-C5 61°; C3-C4-C5-C6 -152°; C4-C5-C6-O7 5°; C3-C4-C8-C9 177°; C4-C8-C9-Cl10 -177°,0.39
4,C2-C3-C4-C5 -60°; C3-C4-C5-C6 -154°; C4-C5-C6-O7 -126°; C3-C4-C8-C9 178°; C4-C8-C9-Cl10 -59°,0.41
5,C2-C3-C4-C5 -64°; C3-C4-C5-C6 -70°; C4-C5-C6-O7 -3°; C3-C4-C8-C9 142°; C4-C8-C9-Cl10 65°,0.65

CC(C)[C@@H](O)[C@H](O)CC(F)(F)F

conformer,shape,energy above the lowest (kcal/mol)
1,C1-C2-C4-O5 -177°; C2-C4-O5-H21 69°; C2-C4-C6-O7 -60°; C4-C6-O7-H23 -173°; C4-C6-C8-C9 -168°,0.00
2,C1-C2-C4-O5 -175°; C2-C4-O5-H21 -56°; C2-C4-C6-O7 -59°; C4-C6-O7-H23 -47°; C4-C6-C8-C9 -66°; hydrogen bond O7-H···O5 2.27 Å,1.24
3,C1-C2-C4-O5 65°; C2-C4-O5-H21 81°; C2-C4-C6-O7 -76°; C4-C6-O7-H23 -169°; C4-C6-C8-C9 -171°; hydrogen bond O5-H···O7 2.17 Å,1.60
4,C1-C2-C4-O5 -176°; C2-C4-O5-H21 69°; C2-C4-C6-O7 -63°; C4-C6-O7-H23 177°; C4-C6-C8-C9 -89°,2.20
5,C1-C2-C4-O5 58°; C2-C4-O5-H21 166°; C2-C4-C6-O7 -175°; C4-C6-O7-H23 -79°; C4-C6-C8-C9 176°; hydrogen bond O5-H···O7 2.17 Å,2.39